## Calculated conformers of C=C(C)C/C(=N/CS)OC (isolated molecules, atoms numbered as in the SMILES, hydrogens last, from a machine-learned potential, ±0.1 kcal/mol)

| conformer | shape | relative energy (kcal/mol) |
| --- | --- | --- |
| 1 | C1-C2-C4-C5 127°; C2-C4-C5-N6 101°; C5-N6-C7-S8 79°; N6-C7-S8-H20 -74°; C4-C5-O9-C10 -18° | 0.00 |
| 2 | C1-C2-C4-C5 8°; C2-C4-C5-N6 -101°; C5-N6-C7-S8 -83°; N6-C7-S8-H20 -65°; C4-C5-O9-C10 9° | 0.13 |
| 3 | C1-C2-C4-C5 -132°; C2-C4-C5-N6 -103°; C5-N6-C7-S8 -82°; N6-C7-S8-H20 -67°; C4-C5-O9-C10 13° | 0.16 |
| 4 | C1-C2-C4-C5 -16°; C2-C4-C5-N6 102°; C5-N6-C7-S8 79°; N6-C7-S8-H20 -75°; C4-C5-O9-C10 -10° | 0.16 |